Computed geometry (gas phase, Å, at the energy minimum)

31
C10H15F3N2O
N -2.4601 -1.8946 -0.0306
H -2.4601 -1.0200 1.9061
C 2.6370 1.0515 1.3468
F 2.8337 -0.1221 1.9736
C 0.8626 0.5655 -0.2434
O 1.3741 1.2197 0.9558
C -1.8198 -1.6271 1.2450
H -0.2213 -0.4872 2.0499
C -0.5092 -0.8741 1.0670
H -1.6570 0.9245 -1.6829
H 2.4310 -0.9845 -0.2458
H 1.1562 -2.0548 1.2425
F 3.5274 1.1036 0.3533
C -2.7713 -0.6551 -0.7226
H 1.1698 -1.1606 -1.4478
H 0.8383 0.9799 -2.3875
C 1.0762 1.4427 -1.4376
H 1.7283 3.2027 -0.4757
C 1.3631 -0.8744 -0.4116
C 1.4849 2.7084 -1.4048
N 0.5716 -1.6994 0.5018
F 2.9311 2.0098 2.2151
H -3.3537 0.0404 -0.0954
H -1.6194 -2.5723 1.7496
H -0.9426 -0.6868 -1.7925
H 1.5901 3.2741 -2.3184
C -0.6141 0.3157 0.1029
H -3.2975 -2.4403 0.1131
H -1.0183 1.1930 0.6101
C -1.4649 0.0044 -1.1295
H -3.3656 -0.8825 -1.6065
SMILES: C=C[C@]1(OC(F)(F)F)CN[C@@H]2CNCC[C@@H]21

33
C12H10F6O5
O -1.5153 -3.1649 -0.1564
C -3.1060 1.0492 -1.5940
H -0.8260 1.9215 0.5582
H -1.3280 -2.8451 -2.1941
F -2.8255 2.3462 -1.4827
C 1.2819 1.5609 2.0959
C -0.7130 -2.1886 0.2471
F 4.3071 0.5891 -0.6455
C 0.5456 -0.4404 0.7974
C -0.4423 -0.9101 -0.1383
C -1.0038 -0.0044 -1.1749
H -2.7727 -2.1133 -1.4318
O -0.2590 1.1583 -1.2865
O 2.3007 1.0847 -0.0560
F -4.3823 0.8834 -1.2796
H -2.6686 -3.8747 -1.6437
C 2.3670 2.2181 2.4934
H 0.5018 2.7403 -0.3016
C 3.2053 0.0986 -0.0949
O -2.3718 0.2824 -0.7665
C 0.0688 1.7767 -0.0505
H -1.0378 -0.4279 -2.1735
H 0.4289 1.4566 2.7552
F 3.5249 -0.3764 1.1140
O 0.0172 -2.5329 1.3244
H 1.4321 -1.5730 2.5050
H 2.4127 2.6488 3.4824
H 3.2279 2.3324 1.8518
F -2.9476 0.7183 -2.8796
C 1.0895 0.9510 0.7351
F 2.8141 -0.9429 -0.8324
C 0.7789 -1.4491 1.6627
C -2.1047 -2.9725 -1.4400
SMILES: C=C[C@]1(OC(F)(F)F)CO[C@H](OC(F)(F)F)c2c1coc2OC

49
C15H27NO5S
H 2.6695 -3.6169 -0.2863
H -3.2682 0.3730 0.0688
H 1.2972 -2.4162 -1.4981
H -2.4157 -0.0980 3.7512
H 1.5894 -0.1692 -4.3074
C -1.8941 0.5095 1.7181
O 0.4323 -0.7557 -0.6598
C -2.7509 -0.2276 2.7266
C -0.3730 -1.5288 0.2301
C -0.0911 3.1014 1.3800
C 1.1441 -0.1280 -3.3137
S -2.3748 3.4714 -0.1316
N -0.4697 0.2224 1.9324
H 0.3784 1.4977 -2.0389
H 0.1770 -0.6278 -3.3192
C -1.8306 -1.2556 -0.0982
H 0.1607 4.1417 1.1792
H 4.0476 -2.6412 -0.8471
H 2.9876 -1.9786 -3.3606
C 1.2131 1.2901 -2.7002
C 2.1691 -0.6008 -2.2606
C -3.8440 -0.9445 2.4823
C 1.5678 -1.4137 -1.1196
O -2.1481 1.8606 2.0946
H 2.4965 1.1149 -0.8513
O 0.4897 2.3278 0.3629
H -4.2334 -1.0819 1.4837
C -0.0978 -1.1729 1.6815
H -1.9974 -1.4232 -1.1626
H -4.3942 -1.4024 3.2917
H -0.1478 -2.5895 0.0823
H 0.4030 1.4059 0.6675
O 2.4585 -1.5677 -0.0423
H -0.6637 -1.8727 2.3108
H -1.3733 3.0038 -0.8885
H 0.9625 -1.2845 1.8903
H 1.3366 2.1113 -3.4013
H -1.6420 0.8545 -0.3661
C -1.6127 3.0158 1.4600
H -0.2450 0.4634 2.8916
C 2.4708 0.8638 -1.9074
H 3.7296 -2.8200 0.8939
H 3.3976 1.1699 -2.3875
H -2.4399 -1.9731 0.4517
H 0.3091 2.8329 2.3626
O 3.3006 -1.2989 -2.7586
C -2.2150 0.1791 0.2636
C 3.2732 -2.7256 -0.0879
H -1.9393 3.8045 2.1371
SMILES: C=C[C@]1(O[C@H](S)CO)CC[C@@H](O[C@H](OC)C2(O)CCC2)CN1

49
C15H27NO5S
H 2.2562 -2.9019 1.9984
C -0.0158 0.3730 1.9022
C -0.1247 -2.1054 1.9352
C 0.6633 1.4615 -0.2318
H -1.6431 3.5439 -0.5329
H -0.7372 -3.4218 3.4539
H -2.0361 4.5633 -1.9325
O -0.6887 1.3622 -0.6722
O 4.5774 -3.0009 3.3972
C 0.6847 -0.9170 1.4739
N 0.7813 -0.9553 0.0338
C -3.7541 1.0981 -3.2758
H -2.5872 -0.4754 -4.2805
H -4.6857 0.7203 -3.6886
H -3.7628 2.1847 -3.3135
H -1.0592 0.2973 1.5983
C 1.4409 0.1999 -0.5721
H -0.8070 -2.5076 1.1965
H -1.8795 1.1393 -4.5504
S 3.9337 -1.8932 0.6094
H 2.4722 0.3298 -0.2299
H 1.4681 0.0327 -1.6480
C -3.3358 0.5508 -1.8911
H 2.9697 -2.0985 4.2034
O -1.2659 -0.8506 -2.1929
C -2.4450 0.5178 -3.8594
H -0.8635 -0.8319 -1.3093
O 1.9707 -0.8545 2.1454
C -1.8961 0.3862 -2.4310
C 0.6102 1.6143 1.2767
H 0.0184 1.2698 -2.6052
C -0.9005 1.4795 -2.0504
O -1.2350 2.7941 -2.4292
H 5.1921 -2.8541 2.6717
H -3.0759 3.1922 -1.5161
H 1.6248 1.7530 1.6518
H -3.7523 -0.4397 -1.7158
H 0.0182 0.4200 2.9896
H 1.2358 -1.8081 -0.2678
C -0.0952 -2.6014 3.1700
H 4.1092 -0.9718 3.4516
C 3.6384 -1.9541 3.3565
H 0.0282 2.4980 1.5389
C 2.8107 -1.9683 2.0805
H 0.5691 -2.1997 3.9236
H 1.1427 2.3276 -0.6976
H -3.4862 1.1648 -1.0059
C -2.0465 3.5490 -1.5441
H 3.9632 -3.2117 0.3854
SMILES: C=C[C@]1(O[C@@H](S)CO)CC[C@H](O[C@H](OC)C2(O)CCC2)CN1

37
C12H19N3O2S
H -2.2526 2.9375 -2.7384
O 1.1986 2.5167 -0.5429
S 0.5295 -1.8775 -2.9682
H -0.7085 1.4581 2.4605
C -1.3502 -0.0535 -2.1416
C 1.1285 -2.3369 0.5011
H 1.2392 3.4346 1.3135
H 1.8449 -2.5946 -0.2721
H -0.0782 -0.8894 2.4757
C -0.4152 -1.0825 -1.6067
H 1.6407 3.2094 -1.0357
H -2.4500 -0.6386 2.0191
H 2.5944 0.1852 0.1627
H -1.8725 -2.0041 1.0708
C -0.3728 -0.4775 1.5042
N -2.4771 -0.2602 -2.7694
H -0.0376 -3.0865 2.1015
C -1.7936 -0.9251 1.1972
H 2.4753 -0.5113 1.7819
C 0.7574 -0.8849 0.5391
H 1.0369 -4.3034 1.2282
C 1.2882 1.3052 1.5529
H -0.9566 -1.8555 -1.0677
C -0.2265 1.0418 1.5761
H -0.5511 -2.1605 -3.7072
H 1.6396 1.4561 2.5760
C -2.1399 1.8722 -2.6489
O 0.5190 -0.4144 -0.8023
H -2.1792 -0.4452 0.2984
H -0.7032 1.4870 0.7022
C 0.6816 -3.2875 1.3200
H -0.2879 1.6800 -1.5588
C 1.6718 2.5672 0.8066
N -2.9877 0.9836 -3.0987
N -1.0853 1.2724 -2.0371
H 2.7591 2.6758 0.8078
C 1.9213 0.0063 0.9999
SMILES: C=C[C@]1(O[C@H](S)c2nnc[nH]2)C[C@@H](CO)C[C@H]1C

37
C12H19N3O2S
N 1.1818 0.9741 2.8774
H 0.2874 -4.6029 0.6736
C 0.0138 -1.4362 0.2231
H -2.0571 -2.1576 0.2144
N 2.7855 0.9210 1.3885
H 1.4673 -2.9054 -0.3520
C 2.2413 0.2884 3.3825
C -0.6556 1.6668 -1.8886
H -1.7339 -1.3688 -2.3608
H 1.4542 -0.0519 -0.7014
N 3.2170 0.2428 2.5153
C 0.4403 -0.4218 -0.8470
H 1.2530 2.2169 -0.2574
O -0.5129 1.4037 0.4767
H 0.3980 -0.8777 -1.8391
H 1.0408 1.0415 -2.9809
H -1.4568 2.3958 -1.8197
H 0.1381 2.5081 -3.6446
H 2.2560 -0.1514 4.3632
C -2.4566 -0.6986 -1.8937
H -3.3605 -1.2752 -1.7004
C 0.7044 2.0815 0.6736
C 1.5729 1.3459 1.6305
H 0.5267 -1.2147 1.1601
H -2.6729 0.5379 -0.1531
H -2.6979 0.0844 -2.6112
H -0.1324 -3.1221 -1.0920
C -0.6240 0.6678 -0.7749
H 0.2987 1.1786 3.3106
H -1.7316 -0.9351 1.4256
O 0.0138 -3.7119 0.8948
C -1.5108 -1.2332 0.4031
H 1.4304 4.1307 1.6216
S 0.1936 3.7112 1.3243
C -1.9236 -0.1273 -0.5854
C 0.3902 -2.8464 -0.1680
C 0.2214 1.7411 -2.8884
SMILES: C=C[C@]1(O[C@@H](S)c2nnc[nH]2)C[C@H](CO)C[C@@H]1C